Effects of one substituent (calculated, isolated molecules, 298.15 K, from a machine-learned potential, ±2 kJ/mol)

Addition of hydrogen cyanide to the carbonyl group with C#N:

substituent,molecule,product,reaction enthalpy (kJ/mol)
propynyl,CC#CCC(=O)CC(O)c1ccccc1,CC#CCC(O)(C#N)CC(O)c1ccccc1,-55.8
methoxycarbonyl,COC(=O)CC(=O)CC(O)c1ccccc1,COC(=O)CC(O)(C#N)CC(O)c1ccccc1,-55.0
amino,NCC(=O)CC(O)c1ccccc1,N#CC(O)(CN)CC(O)c1ccccc1,-54.4
isopropyl,CC(C)CC(=O)CC(O)c1ccccc1,CC(C)CC(O)(C#N)CC(O)c1ccccc1,-45.2
isopropenyl,C=C(C)CC(=O)CC(O)c1ccccc1,C=C(C)CC(O)(C#N)CC(O)c1ccccc1,-39.5
H,CC(=O)CC(O)c1ccccc1,CC(O)(C#N)CC(O)c1ccccc1,-37.9
carboxymethyl,O=C(O)CCC(=O)CC(O)c1ccccc1,N#CC(O)(CCC(=O)O)CC(O)c1ccccc1,-36.9

Addition of methanol to the carbonyl group with CO:

substituent,molecule,product,reaction enthalpy (kJ/mol)
nitro,O=C(CO)C[N+](=O)[O-],COC(O)(CO)C[N+](=O)[O-],-53.0
trifluoromethoxy,O=C(CO)COC(F)(F)F,COC(O)(CO)COC(F)(F)F,-52.8
bromo,O=C(CO)CBr,COC(O)(CO)CBr,-52.2
methylsulfonyl,CS(=O)(=O)CC(=O)CO,COC(O)(CO)CS(C)(=O)=O,-51.6
mercapto,O=C(CO)CS,COC(O)(CO)CS,-51.3
cyano,N#CCC(=O)CO,COC(O)(CO)CC#N,-51.1
acetamido,CC(=O)NCC(=O)CO,COC(O)(CO)CNC(C)=O,-50.0
amino,NCC(=O)CO,COC(O)(CN)CO,-50.0
carbamoyl,NC(=O)CC(=O)CO,COC(O)(CO)CC(N)=O,-49.9
carboxy,O=C(O)CC(=O)CO,COC(O)(CO)CC(=O)O,-49.6
acetoxy,CC(=O)OCC(=O)CO,COC(O)(CO)COC(C)=O,-49.3
trifluoromethyl,O=C(CO)CC(F)(F)F,COC(O)(CO)CC(F)(F)F,-48.9
methoxycarbonyl,COC(=O)CC(=O)CO,COC(=O)CC(O)(CO)OC,-48.7
fluoro,O=C(CO)CF,COC(O)(CO)CF,-48.5
dimethylamino,CN(C)CC(=O)CO,COC(O)(CO)CN(C)C,-47.0
oxiranyl,O=C(CO)CC1CO1,COC(O)(CO)CC1CO1,-46.8
4-pyridyl,O=C(CO)Cc1ccncc1,COC(O)(CO)Cc1ccncc1,-46.5
aminomethyl,NCCC(=O)CO,COC(O)(CO)CCN,-46.4
vinyl,C=CCC(=O)CO,C=CCC(O)(CO)OC,-45.5
4-fluorophenyl,O=C(CO)Cc1ccc(F)cc1,COC(O)(CO)Cc1ccc(F)cc1,-44.9
phenyl,O=C(CO)Cc1ccccc1,COC(O)(CO)Cc1ccccc1,-44.4
hydroxy,O=C(CO)CO,COC(O)(CO)CO,-43.0
4-(trifluoromethyl)phenyl,O=C(CO)Cc1ccc(C(F)(F)F)cc1,COC(O)(CO)Cc1ccc(C(F)(F)F)cc1,-42.1
ethynyl,C#CCC(=O)CO,C#CCC(O)(CO)OC,-42.0
4-cyanophenyl,N#Cc1ccc(CC(=O)CO)cc1,COC(O)(CO)Cc1ccc(C#N)cc1,-42.0
H,CC(=O)CO,COC(C)(O)CO,-41.9
methylthio,CSCC(=O)CO,COC(O)(CO)CSC,-41.8
methoxy,COCC(=O)CO,COCC(O)(CO)OC,-40.8
methylsulfinyl,CS(=O)CC(=O)CO,COC(O)(CO)CS(C)=O,-39.5
ethyl,CCCC(=O)CO,CCCC(O)(CO)OC,-39.5
methyl,CCC(=O)CO,CCC(O)(CO)OC,-39.3
benzyl,O=C(CO)CCc1ccccc1,COC(O)(CO)CCc1ccccc1,-37.7
hydroxymethyl,O=C(CO)CCO,COC(O)(CO)CCO,-35.0
dimethylphosphino,CP(C)CC(=O)CO,COC(O)(CO)CP(C)C,-35.0
propargyl,C#CCCC(=O)CO,C#CCCC(O)(CO)OC,-33.4
carboxymethyl,O=C(O)CCC(=O)CO,COC(O)(CO)CCC(=O)O,-33.3
silyl,O=C(CO)C[SiH3],COC(O)(CO)C[SiH3],-31.1
dihydroxyboryl,O=C(CO)CB(O)O,COC(O)(CO)CB(O)O,-24.8
tert-butyl,CC(C)(C)CC(=O)CO,COC(O)(CO)CC(C)(C)C,-24.1
isopropyl,CC(C)CC(=O)CO,COC(O)(CO)CC(C)C,-20.6

Bond dissociation enthalpy:

substituent,molecule,product,bond dissociation enthalpy (kJ/mol)
aminomethyl,NCCC(=O)Nc1cccc(N)c1,NCCC(=O)Nc1c[c]cc(N)c1 + [H],470.4
acetamido,CC(=O)NCC(=O)Nc1cccc(N)c1,CC(=O)NCC(=O)Nc1c[c]cc(N)c1 + [H],470.9
amino,NCC(=O)Nc1cccc(N)c1,NCC(=O)Nc1c[c]cc(N)c1 + [H],471.0
dimethylamino,CN(C)CC(=O)Nc1cccc(N)c1,CN(C)CC(=O)Nc1c[c]cc(N)c1 + [H],471.0
benzyl,Nc1cccc(NC(=O)CCc2ccccc2)c1,Nc1c[c]cc(NC(=O)CCc2ccccc2)c1 + [H],471.1
cyclopropyl,Nc1cccc(NC(=O)CC2CC2)c1,Nc1c[c]cc(NC(=O)CC2CC2)c1 + [H],471.1
methyl,CCC(=O)Nc1cccc(N)c1,CCC(=O)Nc1c[c]cc(N)c1 + [H],471.2
methoxy,COCC(=O)Nc1cccc(N)c1,COCC(=O)Nc1c[c]cc(N)c1 + [H],471.2
carbamoyl,NC(=O)CC(=O)Nc1cccc(N)c1,NC(=O)CC(=O)Nc1c[c]cc(N)c1 + [H],471.2
H,CC(=O)Nc1cccc(N)c1,CC(=O)Nc1c[c]cc(N)c1 + [H],471.2
vinyl,C=CCC(=O)Nc1cccc(N)c1,C=CCC(=O)Nc1c[c]cc(N)c1 + [H],471.3
acetyl,CC(=O)CC(=O)Nc1cccc(N)c1,CC(=O)CC(=O)Nc1c[c]cc(N)c1 + [H],471.3
phenyl,Nc1cccc(NC(=O)Cc2ccccc2)c1,Nc1c[c]cc(NC(=O)Cc2ccccc2)c1 + [H],471.3
methoxycarbonyl,COC(=O)CC(=O)Nc1cccc(N)c1,COC(=O)CC(=O)Nc1c[c]cc(N)c1 + [H],471.3
tert-butyl,CC(C)(C)CC(=O)Nc1cccc(N)c1,CC(C)(C)CC(=O)Nc1c[c]cc(N)c1 + [H],471.3
isopropyl,CC(C)CC(=O)Nc1cccc(N)c1,CC(C)CC(=O)Nc1c[c]cc(N)c1 + [H],471.4
ethyl,CCCC(=O)Nc1cccc(N)c1,CCCC(=O)Nc1c[c]cc(N)c1 + [H],471.4
methylthio,CSCC(=O)Nc1cccc(N)c1,CSCC(=O)Nc1c[c]cc(N)c1 + [H],471.4
formyl,Nc1cccc(NC(=O)CC=O)c1,Nc1c[c]cc(NC(=O)CC=O)c1 + [H],471.4
carboxy,Nc1cccc(NC(=O)CC(=O)O)c1,Nc1c[c]cc(NC(=O)CC(=O)O)c1 + [H],471.4
mercapto,Nc1cccc(NC(=O)CS)c1,Nc1c[c]cc(NC(=O)CS)c1 + [H],471.6
ethynyl,C#CCC(=O)Nc1cccc(N)c1,C#CCC(=O)Nc1c[c]cc(N)c1 + [H],471.6
hydroxymethyl,Nc1cccc(NC(=O)CCO)c1,Nc1c[c]cc(NC(=O)CCO)c1 + [H],471.8
fluoro,Nc1cccc(NC(=O)CF)c1,Nc1c[c]cc(NC(=O)CF)c1 + [H],471.9
chloro,Nc1cccc(NC(=O)CCl)c1,Nc1c[c]cc(NC(=O)CCl)c1 + [H],471.9
bromo,Nc1cccc(NC(=O)CBr)c1,Nc1c[c]cc(NC(=O)CBr)c1 + [H],472.0
hydroxy,Nc1cccc(NC(=O)CO)c1,Nc1c[c]cc(NC(=O)CO)c1 + [H],472.0
acetoxy,CC(=O)OCC(=O)Nc1cccc(N)c1,CC(=O)OCC(=O)Nc1c[c]cc(N)c1 + [H],472.1
trifluoromethyl,Nc1cccc(NC(=O)CC(F)(F)F)c1,Nc1c[c]cc(NC(=O)CC(F)(F)F)c1 + [H],472.2
methylsulfonyl,CS(=O)(=O)CC(=O)Nc1cccc(N)c1,CS(=O)(=O)CC(=O)Nc1c[c]cc(N)c1 + [H],472.2
cyano,N#CCC(=O)Nc1cccc(N)c1,N#CCC(=O)Nc1c[c]cc(N)c1 + [H],472.5
nitro,Nc1cccc(NC(=O)C[N+](=O)[O-])c1,Nc1c[c]cc(NC(=O)C[N+](=O)[O-])c1 + [H],472.5